# Calculated acidities (gas phase, 298.15 K, ±1.9 kJ/mol)

## CNC(=O)CON=O

| ion formed | atom | deprotonation enthalpy (kJ/mol) |
| --- | --- | --- |
| C[N-]C(=O)CON=O | N | 1475 |
| CNC(=O)[CH-]ON=O | C | 1533 |

## CNC(=O)COOC

| ion formed | atom | deprotonation enthalpy (kJ/mol) |
| --- | --- | --- |
| C[N-]C(=O)COOC | N | 1495 |

## CNC(=O)CO[N+](=O)[O-]

| ion formed | atom | deprotonation enthalpy (kJ/mol) |
| --- | --- | --- |
| C[N-]C(=O)CO[N+](=O)[O-] | N | 1457 |

## CNC(=O)CP(C)C

| ion formed | atom | deprotonation enthalpy (kJ/mol) |
| --- | --- | --- |
| C[N-]C(=O)CP(C)C | N | 1489 |
| CNC(=O)[CH-]P(C)C | C | 1520 |

## CNC(=O)CS(C)=O

| ion formed | atom | deprotonation enthalpy (kJ/mol) |
| --- | --- | --- |
| C[N-]C(=O)CS(C)=O | N | 1467 |
| CNC(=O)[CH-]S(C)=O | C | 1482 |
| [CH2-]S(=O)CC(=O)NC | C | 1525 |

## CNC(=O)C[N+](=O)[O-]

| ion formed | atom | deprotonation enthalpy (kJ/mol) |
| --- | --- | --- |
| CNC(=O)[CH-][N+](=O)[O-] | C | 1391 |
| C[N-]C(=O)C[N+](=O)[O-] | N | 1449 |